Calculated electron affinities of radicals (gas phase, 298.15 K, ±0.02 eV)

radical: anion; electron affinity (eV)
COC(=O)c1ccc([NH])o1: COC(=O)c1ccc([NH-])o1; 2.034
COC(=O)c1ccc([O])o1: COC(=O)c1ccc([O-])o1; 2.477
[CH2]S(=O)c1ccc(C(=O)OC)o1: [CH2-]S(=O)c1ccc(C(=O)OC)o1; 2.282
COC(=O)c1ccc([S])o1: COC(=O)c1ccc([S-])o1; 2.667